Geometry and vibrations (calculated, gas phase, Å, at the energy minimum)

**CC(=O)NC/C=C\C(=O)C[N+](=O)[O-], C7H10N2O4**

23
CC(=O)NC/C=C\C(=O)C[N+](=O)[O-]
C -2.42 0.21 -2.90
C -1.06 0.72 -2.50
O -0.12 0.77 -3.27
N -0.95 1.16 -1.21
C 0.34 1.56 -0.71
C 1.27 0.39 -0.49
C 1.21 -0.47 0.53
C 0.21 -0.39 1.61
O -0.82 0.25 1.55
C 0.45 -1.21 2.88
N 1.89 -1.47 3.11
O 2.56 -0.54 3.54
O 2.32 -2.58 2.82
H -3.13 0.20 -2.09
H -2.30 -0.80 -3.29
H -2.80 0.83 -3.71
H -1.64 0.89 -0.53
H 0.79 2.24 -1.43
H 0.18 2.09 0.23
H 2.04 0.24 -1.24
H 1.94 -1.27 0.60
H 0.08 -0.64 3.72
H -0.05 -2.17 2.79

Harmonic vibrations (cm^-1): 15, 27, 42, 49, 54, 81, 97, 139, 175, 269, 290, 346, 391, 424, 459, 468, 514, 582, 609, 629, 663, 713, 772, 800, 855, 892, 960, 963, 996, 1011, 1018, 1059, 1083, 1134, 1175, 1226, 1248, 1284, 1312, 1325, 1394, 1407, 1409, 1449, 1454, 1477, 1482, 1492, 1540, 1613, 1659, 1736, 1742, 3060, 3089, 3109, 3145, 3146, 3149, 3178, 3189, 3196, 3645
Zero-point energy: 111.4 kcal/mol
Entropy at 298.15 K (vibrations below 60 cm^-1 counted as 60): 502.8 J/(mol K)
Rotational constants (GHz): 1.960, 0.332, 0.321

**O=C(O)CNC(=O)OCC(F)(F)F, C5H6F3NO4**

19
O=C(O)CNC(=O)OCC(F)(F)F
O -0.54 3.53 -0.13
C -0.15 3.07 -1.17
O -0.01 3.79 -2.30
C 0.24 1.64 -1.39
N 0.08 0.92 -0.16
C 0.46 -0.36 -0.06
O 0.93 -1.02 -0.96
O 0.25 -0.82 1.21
C 0.53 -2.19 1.41
C -0.76 -2.96 1.48
F -1.53 -2.56 2.50
F -0.50 -4.26 1.65
F -1.48 -2.83 0.36
H -0.28 4.69 -2.09
H -0.39 1.22 -2.19
H 1.27 1.60 -1.75
H -0.29 1.41 0.64
H 1.04 -2.29 2.36
H 1.13 -2.58 0.60

Harmonic vibrations (cm^-1): 16, 36, 49, 62, 74, 111, 134, 238, 241, 298, 304, 386, 446, 473, 520, 536, 540, 607, 625, 653, 677, 724, 783, 856, 892, 985, 1022, 1030, 1113, 1184, 1209, 1216, 1228, 1248, 1255, 1317, 1335, 1350, 1436, 1450, 1488, 1502, 1560, 1804, 1826, 3057, 3093, 3101, 3168, 3636, 3774
Zero-point energy: 81.0 kcal/mol
Entropy at 298.15 K (vibrations below 60 cm^-1 counted as 60): 483.0 J/(mol K)
Rotational constants (GHz): 2.236, 0.287, 0.275

**C=C[C@@H](OC(C)=O)c1ccc(N)cc1, C11H13NO2**

27
C=C[C@@H](OC(C)=O)c1ccc(N)cc1
C -0.28 -3.47 0.35
C -0.73 -2.47 -0.40
C -1.00 -1.07 0.08
O -0.70 -1.02 1.49
C -1.38 -0.11 2.20
C -0.90 -0.07 3.62
O -2.24 0.60 1.75
C -0.19 -0.04 -0.66
C -0.77 1.16 -1.06
C -0.02 2.14 -1.71
C 1.34 1.93 -1.96
N 2.08 2.89 -2.66
C 1.93 0.73 -1.56
C 1.17 -0.24 -0.92
H -0.11 -4.45 -0.08
H -0.08 -3.34 1.40
H -0.92 -2.62 -1.45
H -2.05 -0.84 -0.05
H 0.06 0.45 3.65
H -1.62 0.45 4.24
H -0.73 -1.08 4.00
H -1.81 1.34 -0.84
H -0.49 3.06 -2.02
H 1.73 3.83 -2.57
H 3.07 2.85 -2.48
H 2.97 0.56 -1.76
H 1.64 -1.17 -0.62

Harmonic vibrations (cm^-1): 32, 50, 59, 79, 83, 112, 171, 203, 220, 282, 289, 320, 367, 397, 417, 449, 506, 554, 582, 606, 619, 643, 652, 674, 749, 820, 831, 848, 870, 925, 945, 958, 962, 978, 1017, 1028, 1035, 1044, 1070, 1094, 1130, 1145, 1198, 1230, 1281, 1289, 1309, 1321, 1354, 1362, 1378, 1410, 1451, 1476, 1481, 1488, 1559, 1634, 1656, 1674, 1696, 1794, 3064, 3074, 3142, 3158, 3169, 3171, 3173, 3180, 3188, 3196, 3256, 3568, 3671
Zero-point energy: 138.5 kcal/mol
Entropy at 298.15 K (vibrations below 60 cm^-1 counted as 60): 496.0 J/(mol K)
Rotational constants (GHz): 1.081, 0.439, 0.363

**O/C=C/OCc1cccs1, C7H8O2S**

18
O/C=C/OCc1cccs1
O 2.27 -3.13 0.86
C 2.32 -1.77 1.02
C 1.53 -0.90 0.39
O 1.75 0.45 0.55
C 0.58 1.17 0.92
C -0.52 1.10 -0.09
C -1.78 0.59 0.07
C -2.57 0.68 -1.11
C -1.88 1.24 -2.15
S -0.29 1.67 -1.70
H 1.58 -3.35 0.23
H 3.10 -1.46 1.69
H 0.74 -1.20 -0.29
H 0.19 0.79 1.87
H 0.91 2.19 1.07
H -2.12 0.18 1.01
H -3.59 0.33 -1.18
H -2.23 1.41 -3.15

Harmonic vibrations (cm^-1): 29, 48, 75, 138, 183, 275, 308, 349, 404, 471, 504, 553, 575, 659, 687, 717, 766, 813, 847, 873, 917, 930, 986, 1030, 1065, 1099, 1115, 1166, 1208, 1252, 1273, 1308, 1322, 1379, 1391, 1409, 1480, 1498, 1580, 1732, 3029, 3111, 3137, 3207, 3225, 3231, 3253, 3826
Zero-point energy: 86.4 kcal/mol
Entropy at 298.15 K (vibrations below 60 cm^-1 counted as 60): 417.2 J/(mol K)
Rotational constants (GHz): 2.335, 0.579, 0.545

**COC(C)(Cc1ccco1)OC, C9H14O3**

26
COC(C)(Cc1ccco1)OC
C 0.55 -1.33 1.83
O -0.21 -1.28 0.64
C -0.84 -0.05 0.36
C -1.60 -0.27 -0.93
C 0.15 1.12 0.26
C 1.21 0.94 -0.76
C 1.35 1.40 -2.04
C 2.60 0.88 -2.52
C 3.12 0.16 -1.50
O 2.29 0.19 -0.42
O -1.68 0.34 1.43
C -2.73 -0.56 1.72
H -0.00 -0.91 2.67
H 0.75 -2.38 2.02
H 1.50 -0.81 1.72
H -2.24 -1.14 -0.84
H -0.89 -0.45 -1.74
H -2.20 0.60 -1.16
H -0.43 2.00 0.02
H 0.60 1.28 1.24
H 0.65 2.02 -2.56
H 3.04 1.03 -3.49
H 4.03 -0.40 -1.38
H -3.53 -0.51 0.97
H -3.14 -0.26 2.68
H -2.37 -1.59 1.79

Harmonic vibrations (cm^-1): 34, 79, 89, 119, 137, 166, 203, 209, 256, 286, 304, 329, 371, 382, 411, 559, 604, 611, 666, 742, 756, 773, 821, 864, 876, 901, 920, 943, 957, 1029, 1079, 1095, 1106, 1126, 1158, 1184, 1186, 1189, 1204, 1228, 1247, 1261, 1284, 1319, 1353, 1415, 1429, 1466, 1472, 1476, 1491, 1500, 1507, 1512, 1525, 1530, 1550, 1642, 3027, 3037, 3055, 3073, 3095, 3109, 3125, 3139, 3142, 3142, 3148, 3254, 3267, 3292
Zero-point energy: 138.4 kcal/mol
Entropy at 298.15 K (vibrations below 60 cm^-1 counted as 60): 459.5 J/(mol K)
Rotational constants (GHz): 2.057, 0.593, 0.522